Calculated conformers (gas phase, atoms numbered as in the SMILES, hydrogens last, ±0.1 kcal/mol)

CC[C@@H]1C[C@@H](O)OC1=O:

{"conformer": "1", "shape": "C1-C2-C3-C4 -66°; C4-C5-O6-H19 173°", "delta_e_kcal_per_mol": 0.00}
{"conformer": "2", "shape": "C1-C2-C3-C4 57°; C4-C5-O6-H19 174°", "delta_e_kcal_per_mol": 0.40}
{"conformer": "3", "shape": "C1-C2-C3-C4 -169°; C4-C5-O6-H19 173°", "delta_e_kcal_per_mol": 0.62}
{"conformer": "4", "shape": "C1-C2-C3-C4 57°; C4-C5-O6-H19 -178°", "delta_e_kcal_per_mol": 2.07}
{"conformer": "5", "shape": "C1-C2-C3-C4 -66°; C4-C5-O6-H19 51°", "delta_e_kcal_per_mol": 2.58}

CC[C@@H]1C[C@@H](OC(C)=O)C(=O)O1:

{"conformer": "1", "shape": "C1-C2-C3-C4 179°; C4-C5-O6-C7 -84°; C5-O6-C7-C8 -179°", "delta_e_kcal_per_mol": 0.00}
{"conformer": "2", "shape": "C1-C2-C3-C4 180°; C4-C5-O6-C7 67°; C5-O6-C7-C8 177°", "delta_e_kcal_per_mol": 0.08}
{"conformer": "3", "shape": "C1-C2-C3-C4 176°; C4-C5-O6-C7 -150°; C5-O6-C7-C8 -172°", "delta_e_kcal_per_mol": 0.13}
{"conformer": "4", "shape": "C1-C2-C3-C4 54°; C4-C5-O6-C7 -82°; C5-O6-C7-C8 -178°", "delta_e_kcal_per_mol": 0.22}
{"conformer": "5", "shape": "C1-C2-C3-C4 -67°; C4-C5-O6-C7 67°; C5-O6-C7-C8 177°", "delta_e_kcal_per_mol": 0.29}

CC[C@@H]1C[C@H](OC(C)=O)C(=O)O1:

{"conformer": "1", "shape": "C1-C2-C3-C4 -179°; C4-C5-O6-C7 83°; C5-O6-C7-C8 178°", "delta_e_kcal_per_mol": 0.00}
{"conformer": "2", "shape": "C1-C2-C3-C4 180°; C4-C5-O6-C7 150°; C5-O6-C7-C8 173°", "delta_e_kcal_per_mol": 0.11}
{"conformer": "3", "shape": "C1-C2-C3-C4 -64°; C4-C5-O6-C7 83°; C5-O6-C7-C8 178°", "delta_e_kcal_per_mol": 0.21}
{"conformer": "4", "shape": "C1-C2-C3-C4 -65°; C4-C5-O6-C7 150°; C5-O6-C7-C8 173°", "delta_e_kcal_per_mol": 0.33}
{"conformer": "5", "shape": "C1-C2-C3-C4 180°; C4-C5-O6-C7 -68°; C5-O6-C7-C8 -176°", "delta_e_kcal_per_mol": 0.49}

CC[C@@H]1C[C@H](OC(C)=O)OC1=O:

{"conformer": "1", "shape": "C1-C2-C3-C4 -177°; C4-C5-O6-C7 162°; C5-O6-C7-C8 175°", "delta_e_kcal_per_mol": 0.00}
{"conformer": "2", "shape": "C1-C2-C3-C4 -177°; C4-C5-O6-C7 84°; C5-O6-C7-C8 178°", "delta_e_kcal_per_mol": 0.20}
{"conformer": "3", "shape": "C1-C2-C3-C4 -66°; C4-C5-O6-C7 162°; C5-O6-C7-C8 176°", "delta_e_kcal_per_mol": 0.33}
{"conformer": "4", "shape": "C1-C2-C3-C4 57°; C4-C5-O6-C7 162°; C5-O6-C7-C8 176°", "delta_e_kcal_per_mol": 0.69}
{"conformer": "5", "shape": "C1-C2-C3-C4 57°; C4-C5-O6-C7 81°; C5-O6-C7-C8 179°", "delta_e_kcal_per_mol": 0.70}

CC[C@@H]1C[C@@H](S(C)(=O)=O)C(=O)O1:

{"conformer": "1", "shape": "C1-C2-C3-C4 180°; C4-C5-S6-C7 177°", "delta_e_kcal_per_mol": 0.00}
{"conformer": "2", "shape": "C1-C2-C3-C4 61°; C4-C5-S6-C7 177°", "delta_e_kcal_per_mol": 0.81}
{"conformer": "3", "shape": "C1-C2-C3-C4 175°; C4-C5-S6-C7 178°", "delta_e_kcal_per_mol": 1.56}
{"conformer": "4", "shape": "C1-C2-C3-C4 55°; C4-C5-S6-C7 180°", "delta_e_kcal_per_mol": 1.68}
{"conformer": "5", "shape": "C1-C2-C3-C4 -74°; C4-C5-S6-C7 178°", "delta_e_kcal_per_mol": 1.88}

CC[C@@H]1C[C@H](S(C)(=O)=O)C(=O)O1:

{"conformer": "1", "shape": "C1-C2-C3-C4 178°; C4-C5-S6-C7 -180°", "delta_e_kcal_per_mol": 0.00}
{"conformer": "2", "shape": "C1-C2-C3-C4 -179°; C4-C5-S6-C7 -179°", "delta_e_kcal_per_mol": 0.20}
{"conformer": "3", "shape": "C1-C2-C3-C4 -64°; C4-C5-S6-C7 -179°", "delta_e_kcal_per_mol": 0.37}
{"conformer": "4", "shape": "C1-C2-C3-C4 61°; C4-C5-S6-C7 -179°", "delta_e_kcal_per_mol": 0.77}
{"conformer": "5", "shape": "C1-C2-C3-C4 64°; C4-C5-S6-C7 -179°", "delta_e_kcal_per_mol": 0.78}